Distorted molecules: calculated positions (Å) and forces (eV/Å, ±0.009); atoms in the order of the SMILES, hydrogens last

**CSCCC[C@H]1CO1**

Energy above the relaxed shape: 11.140 eV

20
positions, forces
C 2.254 -1.900 0.622 -1.142 10.685 -1.982
S 1.208 -2.123 -0.740 -1.220 -0.549 -1.886
C 1.187 -0.524 -1.571 -1.832 1.797 -3.173
C 0.450 0.685 -0.765 3.234 -13.088 8.012
C -0.956 0.241 -0.517 -1.104 1.665 2.281
C -1.465 1.639 0.441 3.764 -37.578 17.590
C -2.372 1.071 1.798 0.388 2.390 -3.484
O -0.960 1.182 2.020 -2.020 2.488 -2.300
H 2.417 -2.708 1.051 0.953 -7.361 4.136
H 1.649 -1.027 1.400 2.411 -2.618 -1.966
H 3.253 -1.565 0.200 -1.101 0.225 1.001
H 0.491 -0.667 -2.732 1.824 0.010 3.597
H 2.151 -0.179 -2.017 -0.362 -0.527 0.787
H 0.435 1.435 -1.250 0.517 10.035 -6.144
H 1.106 0.727 0.333 -1.995 0.448 -3.164
H -1.466 0.288 -1.532 0.109 -0.397 1.432
H -1.012 -0.866 0.060 -0.221 3.400 -1.542
H -1.598 2.301 0.109 -5.013 30.054 -13.425
H -2.764 0.060 1.827 0.292 -0.084 -0.343
H -3.254 1.834 2.014 2.519 -0.997 0.572

**CC(=O)C[C@H]1C[C@H]1C1CCC1**

Energy above the relaxed shape: 0.154 eV

27
positions, forces
C 1.779 2.455 0.025 -0.036 0.013 -0.010
C 1.952 1.101 0.663 0.018 0.066 -0.059
O 1.969 0.963 1.867 0.007 -0.027 0.003
C 2.094 -0.087 -0.266 0.224 2.983 -2.003
C 1.081 -0.099 -1.388 0.015 0.055 -0.028
C 0.510 -1.407 -1.861 0.004 -0.007 0.023
C -0.366 -0.432 -1.120 0.017 -0.003 -0.020
C -0.868 -0.746 0.254 0.009 -0.009 0.008
C -2.234 -1.460 0.391 0.011 0.012 -0.010
C -2.509 -0.593 1.639 0.003 0.000 0.028
C -1.440 0.398 1.127 -0.020 0.012 -0.015
H 2.504 2.601 -0.776 0.006 -0.002 0.000
H 0.786 2.510 -0.426 0.020 0.000 0.017
H 1.881 3.232 0.775 -0.004 0.003 0.006
H 2.035 -0.914 0.292 -0.247 -3.149 2.121
H 3.102 -0.055 -0.692 -0.004 0.064 -0.039
H 1.248 0.642 -2.159 -0.009 0.003 -0.009
H 0.352 -1.551 -2.918 0.000 -0.003 -0.005
H 0.816 -2.293 -1.320 -0.010 -0.006 -0.003
H -1.080 0.108 -1.732 -0.006 0.006 0.001
H -0.116 -1.293 0.826 0.004 0.002 0.002
H -2.238 -2.543 0.497 0.000 -0.008 0.003
H -2.890 -1.180 -0.433 -0.005 0.000 -0.004
H -2.176 -1.093 2.548 -0.005 0.009 -0.016
H -3.520 -0.222 1.787 0.004 -0.002 0.001
H -1.892 1.167 0.497 0.004 -0.011 0.004
H -0.777 0.866 1.851 -0.002 -0.003 0.003